## Bonds broken and formed, computed (isolated molecules, 298.15 K, bond dissociation enthalpies in kJ/mol, ±1.8 kJ/mol)

NC(=O)NBr + hydrogen chloride (Cl) -> NC(=O)Cl + NBr; broken C-N in NC(=O)NBr 344.8, Cl-H in hydrogen chloride (Cl) 431.1; formed C-Cl in NC(=O)Cl 353.2, N-H in NBr 391.1; ΔH 775.9 - 744.3 = 31.6 kJ/mol